Bond strengths (calculated, gas phase, 298.15 K, from a machine-learned potential, ±0.02 eV)

Cc1ccc(CC(N)c2ccco2)cc1

bond: radicals formed; bond dissociation enthalpy (eV)
C-C: methyl radical ([CH3]) + NC(Cc1cc[c]cc1)c1ccco1; 4.474
C-C: Cc1cc[c]cc1 + [CH2]C(N)c1ccco1; 4.565
C-C: [CH2]c1ccc(C)cc1 + N[CH]c1ccco1; 2.556
C-N: Cc1ccc(C[CH]c2ccco2)cc1 + amino radical ([NH2]); 3.179
C-C: Cc1ccc(C[CH]N)cc1 + [c]1ccco1; 4.580
C-H: [CH2]c1ccc(CC(N)c2ccco2)cc1 + hydrogen atom ([H]); 3.872
C-H: Cc1[c]cc(CC(N)c2ccco2)cc1 + hydrogen atom ([H]); 4.869
C-H: Cc1c[c]c(CC(N)c2ccco2)cc1 + hydrogen atom ([H]); 4.883
C-H: Cc1ccc([CH]C(N)c2ccco2)cc1 + hydrogen atom ([H]); 3.948
C-H: Cc1ccc(C[C](N)c2ccco2)cc1 + hydrogen atom ([H]); 3.403
N-H: Cc1ccc(CC([NH])c2ccco2)cc1 + hydrogen atom ([H]); 4.429
C-H: Cc1ccc(CC(N)c2[c]cco2)cc1 + hydrogen atom ([H]); 5.194
C-H: Cc1ccc(CC(N)c2c[c]co2)cc1 + hydrogen atom ([H]); 5.190
C-H: Cc1ccc(CC(N)c2cc[c]o2)cc1 + hydrogen atom ([H]); 5.183

N#CCC(=O)c1ccccc1

C-C: [C]#N + [CH2]C(=O)c1ccccc1; 4.867
C-C: [CH2]C#N + O=[C]c1ccccc1; 3.229
C-C: N#CC[C]=O + phenyl radical ([c]1ccccc1); 4.331
C-H: N#C[CH]C(=O)c1ccccc1 + hydrogen atom ([H]); 3.929
C-H: N#CCC(=O)c1[c]cccc1 + hydrogen atom ([H]); 4.856
C-H: N#CCC(=O)c1c[c]ccc1 + hydrogen atom ([H]); 4.902
C-H: N#CCC(=O)c1cc[c]cc1 + hydrogen atom ([H]); 4.900

CN=C(CCCl)C(C)C

C-N: methyl radical ([CH3]) + CC(C)C(=[N])CCCl; 3.117
C-C: CN=[C]C(C)C + [CH2]CCl; 3.696
C-C: [CH2]C(=NC)C(C)C + [CH2]Cl; 3.370
C-Cl: [CH2]CC(=NC)C(C)C + chlorine atom ([Cl]); 3.689
C-C: CN=[C]CCCl + isopropyl radical (C[CH]C); 3.626
C-C: C[CH]C(CCCl)=NC + methyl radical ([CH3]); 3.349
C-H: [CH2]N=C(CCCl)C(C)C + hydrogen atom ([H]); 3.814
C-H: CN=C([CH]CCl)C(C)C + hydrogen atom ([H]); 3.886
C-H: CN=C(C[CH]Cl)C(C)C + hydrogen atom ([H]); 4.252
C-H: CN=C(CCCl)[C](C)C + hydrogen atom ([H]); 3.751
C-H: [CH2]C(C)C(CCCl)=NC + hydrogen atom ([H]); 4.408

N#Cc1ccc(CO)s1

C-C: [C]#N + OCc1cc[c]s1; 5.932
C-C: N#Cc1cc[c]s1 + [CH2]O; 4.525
C-O: [CH2]c1ccc(C#N)s1 + hydroxyl radical ([OH]); 3.365
C-H: N#Cc1[c]cc(CO)s1 + hydrogen atom ([H]); 5.073
C-H: N#Cc1c[c]c(CO)s1 + hydrogen atom ([H]); 5.039
C-H: N#Cc1ccc([CH]O)s1 + hydrogen atom ([H]); 3.508
O-H: N#Cc1ccc(C[O])s1 + hydrogen atom ([H]); 4.608

NC(=O)c1cccc(NCCc2ccccc2)c1

C-N: amino radical ([NH2]) + O=[C]c1cccc(NCCc2ccccc2)c1; 4.245
C-C: N[C]=O + [c]1cccc(NCCc2ccccc2)c1; 4.376
C-N: NC(=O)c1c[c]ccc1 + [NH]CCc1ccccc1; 4.463
C-N: [NH]c1cccc(C(N)=O)c1 + [CH2]Cc1ccccc1; 3.301
C-C: [CH2]Nc1cccc(C(N)=O)c1 + benzyl radical ([CH2]c1ccccc1); 3.054
C-C: [CH2]CNc1cccc(C(N)=O)c1 + phenyl radical ([c]1ccccc1); 4.534
N-H: [NH]C(=O)c1cccc(NCCc2ccccc2)c1 + hydrogen atom ([H]); 4.795
C-H: NC(=O)c1[c]ccc(NCCc2ccccc2)c1 + hydrogen atom ([H]); 4.860
C-H: NC(=O)c1c[c]cc(NCCc2ccccc2)c1 + hydrogen atom ([H]); 4.869
C-H: NC(=O)c1cc[c]c(NCCc2ccccc2)c1 + hydrogen atom ([H]); 4.878
N-H: NC(=O)c1cccc([N]CCc2ccccc2)c1 + hydrogen atom ([H]); 3.908
C-H: NC(=O)c1cccc(N[CH]Cc2ccccc2)c1 + hydrogen atom ([H]); 3.976
C-H: NC(=O)c1cccc(NC[CH]c2ccccc2)c1 + hydrogen atom ([H]); 3.914
C-H: NC(=O)c1cccc(NCCc2[c]cccc2)c1 + hydrogen atom ([H]); 4.872
C-H: NC(=O)c1cccc(NCCc2c[c]ccc2)c1 + hydrogen atom ([H]); 4.866
C-H: NC(=O)c1cccc(NCCc2cc[c]cc2)c1 + hydrogen atom ([H]); 4.896
C-H: NC(=O)c1[c]c(NCCc2ccccc2)ccc1 + hydrogen atom ([H]); 4.825

CC(C)COC(=O)C(N)Cl

C-C: methyl radical ([CH3]) + C[CH]COC(=O)C(N)Cl; 3.879
C-C: isopropyl radical (C[CH]C) + [CH2]OC(=O)C(N)Cl; 3.879
C-O: [CH2]C(C)C + NC(Cl)C([O])=O; 4.073
C-O: CC(C)C[O] + NC(Cl)[C]=O; 4.416
C-C: CC(C)CO[C]=O + N[CH]Cl; 3.771
C-N: CC(C)COC(=O)[CH]Cl + amino radical ([NH2]); 3.644
C-Cl: CC(C)COC(=O)[CH]N + chlorine atom ([Cl]); 2.917
C-H: [CH2]C(C)COC(=O)C(N)Cl + hydrogen atom ([H]); 4.446
C-H: C[C](C)COC(=O)C(N)Cl + hydrogen atom ([H]); 4.185
C-H: CC(C)[CH]OC(=O)C(N)Cl + hydrogen atom ([H]); 4.293
C-H: CC(C)COC(=O)[C](N)Cl + hydrogen atom ([H]); 3.677
N-H: CC(C)COC(=O)C([NH])Cl + hydrogen atom ([H]); 4.611

CC(=O)Nc1ccc2c(C3CC3)c[nH]c2c1

C-C: methyl radical ([CH3]) + O=[C]Nc1ccc2c(C3CC3)c[nH]c2c1; 3.800
C-N: acetyl radical (C[C]=O) + [NH]c1ccc2c(C3CC3)c[nH]c2c1; 3.513
C-N: CC([NH])=O + [c]1ccc2c(C3CC3)c[nH]c2c1; 4.786
C-C: CC(=O)Nc1ccc2[c]c[nH]c2c1 + [CH]1CC1; 5.174
C-H: [CH2]C(=O)Nc1ccc2c(C3CC3)c[nH]c2c1 + hydrogen atom ([H]); 4.232
N-H: CC(=O)[N]c1ccc2c(C3CC3)c[nH]c2c1 + hydrogen atom ([H]); 4.043
C-H: CC(=O)Nc1[c]cc2c(C3CC3)c[nH]c2c1 + hydrogen atom ([H]); 4.908
C-H: CC(=O)Nc1c[c]c2c(C3CC3)c[nH]c2c1 + hydrogen atom ([H]); 4.889
C-H: CC(=O)Nc1ccc2c([C]3CC3)c[nH]c2c1 + hydrogen atom ([H]); 4.211
C-H: CC(=O)Nc1ccc2c(C3[CH]C3)c[nH]c2c1 + hydrogen atom ([H]); 4.709
C-H: CC(=O)Nc1ccc2c(C3CC3)[c][nH]c2c1 + hydrogen atom ([H]); 5.170
N-H: CC(=O)Nc1ccc2c(c1)[N]C=C2C1CC1 + hydrogen atom ([H]); 3.789
C-H: CC(=O)Nc1[c]c2[nH]cc(C3CC3)c2cc1 + hydrogen atom ([H]); 4.947

NCCNC(=O)C(N)C(F)(F)F

C-N: amino radical ([NH2]) + [CH2]CNC(=O)C(N)C(F)(F)F; 3.805
C-C: [CH2]N + [CH2]NC(=O)C(N)C(F)(F)F; 3.356
C-N: [CH2]CN + [NH]C(=O)C(N)C(F)(F)F; 4.353
C-N: [NH]CCN + NC([C]=O)C(F)(F)F; 4.328
C-C: NCCN[C]=O + N[CH]C(F)(F)F; 3.387
C-N: NCCNC(=O)[CH]C(F)(F)F + amino radical ([NH2]); 3.755
C-C: N[CH]C(=O)NCCN + F[C](F)F; 3.490
C-F: NCCNC(=O)C(N)[C](F)F + fluorine atom ([F]); 5.486
N-H: [NH]CCNC(=O)C(N)C(F)(F)F + hydrogen atom ([H]); 4.356
C-H: N[CH]CNC(=O)C(N)C(F)(F)F + hydrogen atom ([H]); 3.971
C-H: NC[CH]NC(=O)C(N)C(F)(F)F + hydrogen atom ([H]); 4.020
N-H: NCC[N]C(=O)C(N)C(F)(F)F + hydrogen atom ([H]); 4.767
C-H: NCCNC(=O)[C](N)C(F)(F)F + hydrogen atom ([H]); 3.811
N-H: [NH]C(C(=O)NCCN)C(F)(F)F + hydrogen atom ([H]); 4.430